Calculated electron affinities of radicals (gas phase, 298.15 K, ±0.5 kcal/mol)

radical,anion,electron affinity (kcal/mol)
CN(C)CS[CH]C#N,CN(C)CS[CH-]C#N,42.8
CN(C)CS[CH]C=O,CN(C)CS[CH-]C=O,43.1